## Conformers, computed (isolated molecules, atoms numbered as in the SMILES, hydrogens last, from a machine-learned potential, ±0.4 kJ/mol)

### Clc1cccc(CNCC[C@@H]2CO[C@@H]3NCCC[C@@H]3C2)c1

conformer	shape	relative energy (kJ/mol)
1	C5-C6-C7-N8 -100°; C6-C7-N8-C9 -168°; C7-N8-C9-C10 174°; N8-C9-C10-C11 -58°; C9-C10-C11-C12 78°; hydrogen bond N8-H···O13 2.03 Å	0.00
2	C5-C6-C7-N8 -144°; C6-C7-N8-C9 73°; C7-N8-C9-C10 176°; N8-C9-C10-C11 174°; C9-C10-C11-C12 -76°	10.54
3	C5-C6-C7-N8 143°; C6-C7-N8-C9 -177°; C7-N8-C9-C10 176°; N8-C9-C10-C11 179°; C9-C10-C11-C12 -180°	11.55
4	C5-C6-C7-N8 39°; C6-C7-N8-C9 75°; C7-N8-C9-C10 -176°; N8-C9-C10-C11 67°; C9-C10-C11-C12 -82°	11.91
5	C5-C6-C7-N8 82°; C6-C7-N8-C9 176°; C7-N8-C9-C10 62°; N8-C9-C10-C11 64°; C9-C10-C11-C12 41°	13.25

### Clc1cccc(CNCC[C@@H]2CO[C@H]3NCCC[C@@H]3C2)c1

conformer	shape	relative energy (kJ/mol)
1	C5-C6-C7-N8 78°; C6-C7-N8-C9 69°; C7-N8-C9-C10 -159°; N8-C9-C10-C11 64°; C9-C10-C11-C12 175°; C10 on C11 equatorial; N15 on C14 equatorial; C18 on C19 equatorial; O13 on C14 equatorial; C20 on C19 equatorial	0.00
2	C5-C6-C7-N8 78°; C6-C7-N8-C9 60°; C7-N8-C9-C10 179°; N8-C9-C10-C11 -173°; C9-C10-C11-C12 -65°; C10 on C11 equatorial; N15 on C14 equatorial; C18 on C19 equatorial; O13 on C14 equatorial; C20 on C19 equatorial	2.06
3	C5-C6-C7-N8 -57°; C6-C7-N8-C9 -60°; C7-N8-C9-C10 -62°; N8-C9-C10-C11 161°; C9-C10-C11-C12 53°; C10 on C11 equatorial; N15 on C14 equatorial; C18 on C19 equatorial; O13 on C14 equatorial; C20 on C19 equatorial	4.80
4	C5-C6-C7-N8 -142°; C6-C7-N8-C9 -180°; C7-N8-C9-C10 175°; N8-C9-C10-C11 61°; C9-C10-C11-C12 -93°; C10 on C11 equatorial; N15 on C14 equatorial; C18 on C19 equatorial; O13 on C14 equatorial; C20 on C19 equatorial	5.50
5	C5-C6-C7-N8 -36°; C6-C7-N8-C9 -76°; C7-N8-C9-C10 175°; N8-C9-C10-C11 -68°; C9-C10-C11-C12 -155°; C10 on C11 equatorial; N15 on C14 equatorial; C18 on C19 equatorial; O13 on C14 equatorial; C20 on C19 equatorial	6.02

### Clc1cccc(OC2CCCC2)c1

conformer	shape	relative energy (kJ/mol)
1	C5-C6-O7-C8 -178°; C6-O7-C8-C9 -75°	0.00
2	C5-C6-O7-C8 -1°; C6-O7-C8-C9 75°	0.72
3	C5-C6-O7-C8 -175°; C6-O7-C8-C9 -173°	1.29
4	C5-C6-O7-C8 -178°; C6-O7-C8-C9 77°	5.95
5	C5-C6-O7-C8 3°; C6-O7-C8-C9 -168°	6.87